**Tautomeric equilibria (computed, isolated molecules, 298.15 K, from a machine-learned potential, ±0.8 kcal/mol)**

tautomer A: tautomer B; ΔH (A to B) (kcal/mol); ΔG (A to B) (kcal/mol)
- c1ccc(Cc2nc(-c3ccccc3)cs2)cc1: C(=C1NC(c2ccccc2)=CS1)c1ccccc1; 17.3; 17.1